## Heats of reaction, calculated (gas phase, 298.15 K, from a machine-learned potential, ±0.03 eV)

reaction: type | reaction enthalpy (eV) | Gibbs energy of reaction (eV)
NC1CC(C2CC2)OC1=O + [H][H] = CCCC1CC(N)C(=O)O1: opening of the three-membered ring with hydrogen | -1.574 | -1.237
NC1CC(C=O)C(=O)O1 + ClCl = NC1CC(Cl)(C=O)C(=O)O1 + Cl: chlorination of a saturated carbon | -1.107 | -1.080
NC1CC(C=O)OC1=O + O = NC1CC(C(O)O)OC1=O: hydration of the carbonyl group | -0.439 | 0.047